Enthalpies of isomers (calculated, isolated molecules, 298.15 K)

**C17H25N (±3 kJ/mol)**

isomer	relative enthalpy (kJ/mol)
C[C@@H](c1cccnc1)[C@@H]1CCC[C@@H]2CCCC[C@@H]21	11
CNc1ccccc1C[C@@]12CCCC[C@@H]1CCC2	31
c1ccc(CCC[C@@H]2CCN[C@@H]3CCC[C@H]23)cc1	43
c1ccc(NC[C@@H]2CC[C@H]3CCCC[C@@H]3C2)cc1	0

**C12H20O2 (±3 kJ/mol)**

isomer	relative enthalpy (kJ/mol)
C=CCC[C@@H](C)OC(=O)CC1CCC1	44
C=C[C@@H](C[C@H](C=C)C(C)(C)C)C(=O)O	0
C=C[C@@H](COC)C[C@@H](C=C)CC(C)=O	128
C=C(C)CC(=O)O[C@@H](C)CC1CCC1	35
C=C[C@@H](OC/C=C/[C@H]1CO1)C(C)(C)C	218

**C9H13ClN2O4S3 (±1.2 kJ/mol)**

isomer	relative enthalpy (kJ/mol)
CS(=O)(=O)[C@@]12CCS[C@@]13[C@@H]([N+](=O)[O-])[C@H](Cl)[C@@H]3SCN2	21
CS(=O)(=O)[C@@]12CCS[C@@]13[C@H](SCN2)[C@@H](Cl)[C@@H]3[N+](=O)[O-]	152
CS(=O)(=O)[C@@]12CCS[C@@]13[C@@H](SCN2)[C@H](Cl)[C@H]3[N+](=O)[O-]	0
CS(=O)(=O)[C@@]12CCS[C@@]13[C@H](SCN2)[C@H](Cl)[C@H]3[N+](=O)[O-]	163